Conformers, computed (isolated molecules, atoms numbered as in the SMILES, hydrogens last, ±0.4 kJ/mol)

C=C[C@@]1(CC)CCC[C@@H](NN)[C@H](F)C1:

| conformer | shape | energy above the lowest (kJ/mol) |
| --- | --- | --- |
| 1 | C1-C2-C3-C4 -113°; C2-C3-C4-C5 67°; C8-C9-N10-N11 66°; C9-N10-N11-H31 -150° | 0.0 |
| 2 | C1-C2-C3-C4 96°; C2-C3-C4-C5 58°; C8-C9-N10-N11 65°; C9-N10-N11-H31 -152° | 4.1 |
| 3 | C1-C2-C3-C4 128°; C2-C3-C4-C5 -62°; C8-C9-N10-N11 -76°; C9-N10-N11-H31 87° | 10.5 |
| 4 | C1-C2-C3-C4 -103°; C2-C3-C4-C5 -52°; C8-C9-N10-N11 -62°; C9-N10-N11-H31 -148° | 13.1 |
| 5 | C1-C2-C3-C4 93°; C2-C3-C4-C5 60°; C8-C9-N10-N11 -63°; C9-N10-N11-H31 -148° | 16.0 |

C=C[C@@]1(CC)CCC[C@H](NN)[C@@H](F)C1:

| conformer | shape | energy above the lowest (kJ/mol) |
| --- | --- | --- |
| 1 | C1-C2-C3-C4 -122°; C2-C3-C4-C5 68°; C8-C9-N10-N11 70°; C9-N10-N11-H31 90° | 0.0 |
| 2 | C1-C2-C3-C4 17°; C2-C3-C4-C5 69°; C8-C9-N10-N11 -74°; C9-N10-N11-H31 -92° | 0.8 |
| 3 | C1-C2-C3-C4 17°; C2-C3-C4-C5 69°; C8-C9-N10-N11 71°; C9-N10-N11-H31 -153° | 4.2 |
| 4 | C1-C2-C3-C4 115°; C2-C3-C4-C5 -175°; C8-C9-N10-N11 70°; C9-N10-N11-H31 -152° | 5.6 |
| 5 | C1-C2-C3-C4 108°; C2-C3-C4-C5 62°; C8-C9-N10-N11 161°; C9-N10-N11-H31 -85° | 8.0 |

C=C[C@@]1(CC)CCC[C@H](NN)[C@H](F)C1:

| conformer | shape | energy above the lowest (kJ/mol) |
| --- | --- | --- |
| 1 | C1-C2-C3-C4 -122°; C2-C3-C4-C5 59°; C8-C9-N10-N11 72°; C9-N10-N11-H31 -156° | 0.0 |
| 2 | C1-C2-C3-C4 -120°; C2-C3-C4-C5 59°; C8-C9-N10-N11 73°; C9-N10-N11-H31 30° | 0.1 |
| 3 | C1-C2-C3-C4 96°; C2-C3-C4-C5 60°; C8-C9-N10-N11 65°; C9-N10-N11-H31 -156° | 7.3 |
| 4 | C1-C2-C3-C4 100°; C2-C3-C4-C5 -179°; C8-C9-N10-N11 68°; C9-N10-N11-H31 33° | 8.0 |
| 5 | C1-C2-C3-C4 -104°; C2-C3-C4-C5 -54°; C8-C9-N10-N11 163°; C9-N10-N11-H31 33° | 9.3 |